# Computed vibrations (isolated molecules, harmonic)

## N#C[C@]1(S(=O)(=O)N[C@@H]2CC[C@@H](CN)CC2)CNC[C@H](C(F)F)C1, C14H24F2N4O2S

Harmonic vibrations (cm^-1): 17, 24, 27, 49, 56, 69, 87, 110, 114, 120, 136, 158, 190, 201, 215, 234, 240, 265, 272, 280, 298, 315, 321, 328, 351, 381, 389, 412, 440, 451, 455, 477, 495, 505, 544, 562, 580, 590, 618, 647, 660, 733, 783, 796, 801, 845, 856, 876, 885, 908, 912, 925, 929, 962, 970, 1005, 1014, 1020, 1039, 1048, 1056, 1075, 1098, 1101, 1109, 1120, 1135, 1140, 1146, 1158, 1167, 1181, 1190, 1205, 1218, 1242, 1251, 1265, 1286, 1287, 1311, 1312, 1330, 1337, 1343, 1346, 1353, 1363, 1370, 1381, 1388, 1394, 1399, 1400, 1402, 1404, 1412, 1427, 1457, 1467, 1486, 1490, 1495, 1500, 1502, 1505, 1508, 1509, 1510, 1664, 2280, 2980, 3000, 3012, 3015, 3022, 3038, 3038, 3057, 3060, 3068, 3069, 3071, 3074, 3080, 3088, 3094, 3112, 3125, 3127, 3128, 3515, 3531, 3574, 3598
Zero-point energy: 1040 kJ/mol
Entropy at 298.15 K (vibrations below 60 cm^-1 counted as 60): 669.1 J/(mol K)
Rotational constants (GHz): 0.612, 0.101, 0.097

## N#C[C@]1(S(=O)(=O)Nc2cccc3oncc23)CS[C@H](Br)C1, C12H10BrN3O3S2

Harmonic vibrations (cm^-1): 19, 32, 45, 54, 76, 98, 123, 128, 158, 194, 208, 215, 235, 240, 264, 285, 314, 351, 368, 399, 451, 465, 505, 522, 539, 556, 559, 588, 598, 611, 620, 635, 658, 714, 720, 751, 754, 756, 808, 863, 888, 895, 898, 903, 911, 930, 950, 983, 989, 1018, 1072, 1076, 1087, 1119, 1183, 1196, 1198, 1202, 1211, 1242, 1262, 1276, 1294, 1313, 1317, 1351, 1374, 1398, 1445, 1473, 1476, 1496, 1523, 1551, 1650, 1663, 2284, 3058, 3087, 3148, 3150, 3152, 3189, 3206, 3228, 3276, 3549
Zero-point energy: 566 kJ/mol
Entropy at 298.15 K (vibrations below 60 cm^-1 counted as 60): 589.9 J/(mol K)
Rotational constants (GHz): 0.451, 0.131, 0.125

## N#C[C@]1(S)[C@@H](CCCO)CCC[C@H]1[N+](=O)[O-], C10H16N2O3S

Harmonic vibrations (cm^-1): 25, 34, 48, 75, 91, 124, 138, 154, 162, 183, 213, 226, 250, 254, 271, 296, 320, 337, 388, 404, 457, 489, 506, 534, 557, 569, 620, 722, 758, 778, 841, 851, 883, 903, 916, 935, 947, 962, 1006, 1048, 1061, 1074, 1094, 1097, 1120, 1136, 1136, 1176, 1201, 1204, 1249, 1256, 1285, 1296, 1317, 1329, 1333, 1352, 1358, 1377, 1383, 1390, 1398, 1401, 1417, 1457, 1482, 1489, 1497, 1507, 1508, 1530, 1615, 2281, 2712, 2990, 3006, 3028, 3029, 3036, 3048, 3052, 3068, 3081, 3095, 3096, 3100, 3105, 3123, 3860
Zero-point energy: 685 kJ/mol
Entropy at 298.15 K (vibrations below 60 cm^-1 counted as 60): 551.1 J/(mol K)
Rotational constants (GHz): 0.840, 0.289, 0.261

## N#C[C@]1(S)[C@@H](CCCO)CCC[C@@H]1[N+](=O)[O-], C10H16N2O3S

Harmonic vibrations (cm^-1): 39, 50, 56, 80, 118, 129, 138, 150, 179, 199, 223, 256, 272, 276, 307, 317, 348, 365, 370, 401, 439, 476, 484, 506, 567, 612, 701, 722, 765, 781, 845, 858, 874, 892, 900, 930, 949, 959, 994, 1011, 1036, 1063, 1076, 1090, 1112, 1116, 1142, 1183, 1195, 1223, 1238, 1258, 1292, 1302, 1308, 1321, 1343, 1363, 1370, 1378, 1381, 1395, 1400, 1411, 1422, 1461, 1479, 1488, 1501, 1506, 1516, 1529, 1613, 2284, 2708, 3002, 3034, 3040, 3041, 3050, 3055, 3057, 3075, 3092, 3095, 3098, 3110, 3120, 3133, 3854
Zero-point energy: 687 kJ/mol
Entropy at 298.15 K (vibrations below 60 cm^-1 counted as 60): 541.5 J/(mol K)
Rotational constants (GHz): 0.774, 0.327, 0.311

## N#C[C@]12C[C@]13SCC[C@H]3C[C@@H]2CN, C10H14N2S

Harmonic vibrations (cm^-1): 76, 90, 97, 106, 161, 199, 242, 263, 304, 308, 350, 400, 419, 444, 496, 533, 562, 581, 617, 652, 683, 797, 817, 834, 860, 874, 923, 932, 953, 971, 987, 1011, 1032, 1050, 1062, 1068, 1114, 1134, 1161, 1171, 1191, 1204, 1225, 1244, 1276, 1290, 1311, 1327, 1346, 1369, 1372, 1390, 1404, 1432, 1483, 1490, 1504, 1507, 1514, 1669, 2280, 2995, 3041, 3043, 3056, 3064, 3076, 3077, 3102, 3111, 3133, 3137, 3232, 3492, 3580
Zero-point energy: 600 kJ/mol
Entropy at 298.15 K (vibrations below 60 cm^-1 counted as 60): 451.6 J/(mol K)
Rotational constants (GHz): 1.051, 0.663, 0.537

## N#C[C@]12C[C@]13SCC[C@@H]3C[C@H]2CN, C10H14N2S

Harmonic vibrations (cm^-1): 72, 88, 102, 118, 157, 193, 231, 243, 268, 337, 350, 371, 422, 470, 520, 544, 557, 561, 643, 678, 696, 744, 832, 842, 866, 874, 906, 914, 946, 972, 996, 1012, 1018, 1066, 1077, 1085, 1092, 1128, 1156, 1186, 1196, 1210, 1243, 1253, 1273, 1296, 1316, 1326, 1343, 1349, 1378, 1391, 1393, 1428, 1485, 1488, 1502, 1508, 1512, 1662, 2280, 2999, 3033, 3040, 3048, 3063, 3069, 3071, 3098, 3112, 3132, 3137, 3232, 3508, 3592
Zero-point energy: 600 kJ/mol
Entropy at 298.15 K (vibrations below 60 cm^-1 counted as 60): 452.7 J/(mol K)
Rotational constants (GHz): 1.141, 0.615, 0.491